**Isomers, computed (isolated molecules, 298.15 K)**

**C11H16 (±0.9 kJ/mol)**

isomer,enthalpy above the lowest of these (kJ/mol)
C=C(C)/C=C\[C@H]1C[C@H]1C1CC1,14.8
C=C(C)/C=C\[C@H]1C[C@@H]1C1CC1,10.7
C=C(C)/C=C/[C@H]1C[C@H]1C1CC1,2.7
C=C(C)/C=C/[C@H]1C[C@@H]1C1CC1,0.0

**C10H17NO2S (±1 kJ/mol)**

isomer,enthalpy above the lowest of these (kJ/mol)
NC[C@H]1CC[C@H]2C[C@@H](C(=O)O)S[C@H]2C1,7.6
NC[C@H]1CC[C@H]2C[C@H](C(=O)O)S[C@@H]2C1,4.4
NC[C@H]1CC[C@H]2C[C@H](C(=O)O)S[C@H]2C1,0.4
NC[C@H]1CC[C@@H]2C[C@H](C(=O)O)S[C@H]2C1,0.0

**C11H12F3N7O2S (±1.4 kJ/mol)**

isomer,enthalpy above the lowest of these (kJ/mol)
CN(CS(C)(=O)=O)c1ncnnc1/N=C\c1cncn1C(F)(F)F,25.2
CN(CS(C)(=O)=O)c1ncnnc1/N=C/c1cncn1C(F)(F)F,0.0

**C19H20N4O (±4 kJ/mol)**

isomer,enthalpy above the lowest of these (kJ/mol)
c1cnc2ncnc(NCc3ccc(COC4CCC4)cc3)c2c1,114.5
N#C[C@]1(C(=O)c2ccccc2)CC[C@H](NCc2cccnc2)CN1,103.3
CCc1cccc2c(C(=O)N[C@H]3CCc4[nH]nnc4C3)cccc12,0.0

**C8H9F3O2 (±1 kJ/mol)**

isomer,enthalpy above the lowest of these (kJ/mol)
C=C[C@H](OC/C=C\C=O)C(F)(F)F,6.9
C=C[C@H](OC/C=C/C=O)C(F)(F)F,0.0

**C12H6Cl2FN5O3 (±1.4 kJ/mol)**

isomer,enthalpy above the lowest of these (kJ/mol)
C#Cc1c(C(=O)Nc2c(O)cnc(Cl)c2F)ncn1/C(Cl)=N\O,10.7
C#Cc1c(C(=O)Nc2c(O)cnc(Cl)c2F)ncn1/C(Cl)=N/O,0.0

**C9H15NO (±0.9 kJ/mol)**

isomer,enthalpy above the lowest of these (kJ/mol)
NC/C=C/C=C\C=C/CCO,16.0
NC/C=C/C=C\C=C\CCO,11.3
NC/C=C/C=C/C=C\CCO,3.5
NC/C=C/C=C/C=C/CCO,0.0

**C8H12O3S (±0.9 kJ/mol)**

isomer,enthalpy above the lowest of these (kJ/mol)
CC(=O)O[C@H]1CCC(=O)[C@@H](S)C1,2.0
CC(=O)O[C@H]1CCC(=O)[C@H](S)C1,0.0